**Bond lengths and angles of CSCC=C=CCC(C)=O (computed, isolated molecules, atoms numbered as in the SMILES, hydrogens last)**

bond: length (Å)
- C1-S2: 1.799
- S2-C3: 1.812
- C3-C4: 1.499
- C4=C5: 1.310
- C5=C6: 1.308
- C6-C7: 1.499
- C7-C8: 1.519
- C8-C9: 1.507
- C8=O10: 1.210

angle: value (degrees)
- C1-S2-C3: 99.0
- S2-C3-C4: 112.4
- C3-C4-C5: 123.0
- C4-C5-C6: 178.3
- C5-C6-C7: 123.3
- C6-C7-C8: 113.1
- C7-C8-C9: 115.7
- C7-C8-O10: 122.1
- C9-C8-O10: 122.3